## Computed vibrations (gas phase, harmonic)

### C=CC/C=C/O[C@@H](C=C)c1ccccc1, C14H16O

Harmonic vibrations (cm^-1): 28, 34, 49, 69, 86, 103, 124, 163, 190, 236, 258, 303, 342, 385, 409, 428, 441, 460, 554, 595, 619, 626, 688, 704, 713, 772, 812, 850, 862, 895, 930, 933, 947, 956, 962, 986, 990, 1006, 1010, 1018, 1020, 1028, 1048, 1088, 1099, 1102, 1147, 1173, 1195, 1202, 1230, 1257, 1299, 1309, 1319, 1325, 1338, 1348, 1350, 1378, 1388, 1452, 1456, 1481, 1488, 1532, 1635, 1654, 1689, 1693, 1706, 2994, 3022, 3066, 3140, 3151, 3151, 3165, 3169, 3182, 3185, 3191, 3192, 3200, 3208, 3234, 3244
Zero-point energy: 163.6 kcal/mol
Entropy at 298.15 K (vibrations below 60 cm^-1 counted as 60): 514.2 J/(mol K)
Rotational constants (GHz): 0.763, 0.421, 0.312

### C=CC/C=C\O[C@@H](C=C)c1ccccc1, C14H16O

Harmonic vibrations (cm^-1): 19, 28, 54, 63, 72, 95, 137, 173, 197, 229, 262, 271, 371, 396, 409, 414, 445, 532, 545, 595, 625, 630, 679, 711, 720, 764, 768, 848, 862, 896, 933, 937, 940, 945, 953, 971, 991, 993, 1008, 1012, 1018, 1026, 1048, 1072, 1097, 1117, 1137, 1172, 1183, 1196, 1226, 1243, 1286, 1297, 1313, 1324, 1325, 1344, 1350, 1369, 1434, 1450, 1464, 1482, 1486, 1530, 1634, 1652, 1689, 1696, 1725, 3007, 3028, 3072, 3142, 3146, 3151, 3153, 3167, 3168, 3182, 3192, 3192, 3201, 3208, 3237, 3240
Zero-point energy: 163.5 kcal/mol
Entropy at 298.15 K (vibrations below 60 cm^-1 counted as 60): 515.2 J/(mol K)
Rotational constants (GHz): 0.730, 0.467, 0.322

### C=CCO/C=C\Br, C5H7BrO

Harmonic vibrations (cm^-1): 22, 100, 122, 159, 279, 341, 435, 557, 567, 651, 707, 736, 888, 913, 952, 991, 1014, 1040, 1086, 1174, 1240, 1315, 1328, 1354, 1411, 1454, 1499, 1692, 1701, 3014, 3095, 3153, 3156, 3164, 3251, 3257
Zero-point energy: 68.4 kcal/mol
Entropy at 298.15 K (vibrations below 60 cm^-1 counted as 60): 378.9 J/(mol K)
Rotational constants (GHz): 4.293, 0.752, 0.714

### C=CCO/C=C/C(=C)C, C8H12O

Harmonic vibrations (cm^-1): 51, 73, 111, 163, 204, 222, 225, 240, 313, 421, 480, 518, 543, 575, 664, 714, 845, 878, 891, 941, 947, 958, 987, 1006, 1015, 1050, 1054, 1067, 1126, 1233, 1274, 1306, 1322, 1354, 1368, 1416, 1422, 1449, 1456, 1492, 1507, 1508, 1657, 1695, 1707, 2996, 3031, 3034, 3095, 3133, 3146, 3158, 3170, 3193, 3214, 3237, 3259
Zero-point energy: 113.1 kcal/mol
Entropy at 298.15 K (vibrations below 60 cm^-1 counted as 60): 413.7 J/(mol K)
Rotational constants (GHz): 5.433, 0.619, 0.559